**Calculated geometry (isolated molecules, Å, at the energy minimum)**

CS(=O)(=O)CO[C@H]1C[C@@H]1[C@H](N)O, C6H13NO4S

25
CS(=O)(=O)CO[C@H]1C[C@@H]1[C@H](N)O
H -1.6631 -0.7939 2.6318
S 1.9099 -0.0379 -1.3158
H 3.1780 0.0198 0.6629
H 0.8650 1.9927 -0.7580
C -1.0005 -0.0273 2.2596
N -2.3717 -1.5591 0.0330
H 2.2445 -1.4894 0.4597
H -1.5903 -1.9929 -0.4453
O 3.1061 -0.4105 -2.0104
C 1.7193 1.7125 -1.3666
C 2.2004 -0.3951 0.4277
O -2.0736 0.3502 -1.3995
C -0.0052 -0.4523 1.2428
C -1.1591 0.3963 0.8167
C -2.2604 -0.1231 -0.0757
H 1.5445 1.9595 -2.4113
H 0.0190 -1.4960 0.9612
H -3.2064 -1.8637 -0.4489
H -1.2033 0.0452 -1.6872
H -0.9078 1.4316 0.6300
O 0.6550 -0.6323 -1.7038
H -3.2108 0.3048 0.2425
O 1.2728 0.1478 1.3057
H -0.6968 0.7349 2.9611
H 2.6344 2.1782 -1.0122

Rotational constants (GHz): 1.317, 0.595, 0.496

CS(=O)(=O)CO[C@H]1C[C@@H]1[C@@H](N)O, C6H13NO4S

25
CS(=O)(=O)CO[C@H]1C[C@@H]1[C@@H](N)O
C -1.3792 0.8709 -0.7008
C -1.1562 0.4937 -2.1471
H -1.2932 2.2427 1.8573
H 0.7601 0.4188 -1.0348
C -0.3535 -1.7017 0.5531
O 1.0610 -2.1226 2.6975
O -0.1591 2.8537 -1.0591
O 1.5835 -0.1064 1.3411
H 0.2718 3.5367 -0.5385
H 2.0717 -3.4652 0.4671
H -2.0276 2.8400 -0.1842
H -0.6255 -2.7510 0.6487
N -0.5663 2.3124 1.1606
H -1.0516 -1.0796 1.1223
O -0.3040 -1.3835 -0.8001
H -2.2103 0.3740 -0.2157
H -0.7792 1.2549 -2.8109
C -1.0980 2.2617 -0.1817
H 2.3271 -2.0276 -0.5776
H 0.1184 1.5797 1.3173
C 2.3472 -2.4150 0.4369
H 3.3233 -2.2610 0.8906
C -0.2329 -0.0026 -1.0904
S 1.2090 -1.4934 1.4178
H -1.8368 -0.2297 -2.5694

Rotational constants (GHz): 1.443, 0.521, 0.451

CN(C)c1cc(CO)[nH]n1, C6H11N3O

21
CN(C)c1cc(CO)[nH]n1
H -2.0746 -0.3146 1.9017
H -0.2850 0.8237 -1.6926
C 2.3314 -0.3337 -1.2645
H -2.9965 1.3423 -1.3751
C -0.4553 0.4464 -0.7010
O -3.7866 1.3497 0.5579
C 2.5402 -0.9561 1.0700
H -3.6203 -0.1749 -0.7319
H 3.6136 -0.8218 0.9550
H 2.0570 -1.3214 -1.6568
H 1.9237 0.4274 -1.9251
H 2.2970 -2.0186 0.9480
H 3.4154 -0.2433 -1.2788
C 0.4868 -0.0582 0.2343
N -0.1042 -0.4337 1.3659
H -3.3184 2.1507 0.8039
N -1.4161 -0.1646 1.1613
C -3.0509 0.7186 -0.4809
H 2.2450 -0.6548 2.0700
N 1.8654 -0.1248 0.0911
C -1.6674 0.3616 -0.0525

Rotational constants (GHz): 3.859, 0.699, 0.611

C=C/C(CCOC)=N\C, C7H13NO

22
C=C/C(CCOC)=N\C
H 0.1858 0.7554 -3.5958
C -0.0379 -0.0006 0.7971
C 0.0053 0.9547 -0.3653
C 0.0055 -1.4530 0.3855
H 0.9937 2.0134 -2.6622
C -0.1160 2.9112 1.1644
C -0.0091 -3.6013 1.2797
C -0.0375 2.3983 -0.0681
H 0.9074 -3.8721 0.7460
H -0.8669 -3.8961 0.6673
H -0.0040 3.0755 -0.9099
H 0.8001 0.2032 1.4673
H -0.0437 -4.1361 2.2246
H -0.1464 3.9803 1.3162
H -0.1538 2.2869 2.0454
C 0.1221 1.3568 -2.6937
H -0.8405 -1.6974 -0.2638
H -0.9448 0.1756 1.3799
H 0.9188 -1.6694 -0.1768
H -0.7732 1.9775 -2.7624
O -0.0406 -2.2252 1.5695
N 0.0757 0.4625 -1.5451

Rotational constants (GHz): 2.633, 0.800, 0.623

C[Si](C)(C)/C=N/C(=O)CB(O)O, C6H14BNO3Si

26
C[Si](C)(C)/C=N/C(=O)CB(O)O
H 2.1603 -3.3217 1.5224
H -0.9178 -5.1710 1.1554
H -0.9593 -1.8903 0.4997
H 1.4320 2.6190 -2.1788
B 0.0038 -3.4896 0.9410
C 0.4508 2.1559 -2.2879
C 0.8378 0.6302 0.3025
H -2.6743 1.5859 -1.3375
O -0.0245 -4.8231 1.2082
O 2.0053 -0.8877 2.3085
H 1.7506 -2.7865 -0.1124
H -1.8651 0.0188 -1.3782
H 0.5704 1.2436 -2.8730
H -0.1775 2.8398 -2.8604
N 0.4612 -0.5530 0.6217
H 0.5246 3.8169 0.5267
C 1.4273 -2.7766 0.9352
H -0.8709 3.1471 1.3720
H 1.8470 0.9439 0.6023
C 1.3925 -1.3495 1.3785
Si -0.3233 1.7970 -0.6296
C -1.9646 0.9453 -0.8122
H -2.3894 0.6989 0.1612
O -1.1452 -2.8309 0.6534
C -0.4532 3.3543 0.3865
H -1.0986 4.0835 -0.1053

Rotational constants (GHz): 1.383, 0.374, 0.332